**Acidities, computed (gas phase, 298.15 K, from a machine-learned potential, ±2 kJ/mol)**

**C#CC(=O)CCC=O**

ion formed	atom	deprotonation enthalpy (kJ/mol)
C#CC(=O)[CH-]CC=O	C	1454.7
[C-]#CC(=O)CCC=O	C	1492.3
C#CC(=O)C[CH-]C=O	C	1498.4

**C#CCC(=O)CCC=O**

ion formed	atom	deprotonation enthalpy (kJ/mol)
C#C[CH-]C(=O)CCC=O	C	1437.2
C#CCC(=O)C[CH-]C=O	C	1468.6
C#CCC(=O)[CH-]CC=O	C	1472.0
[C-]#CCC(=O)CCC=O	C	1546.5

**C=C(C)C(=O)CCC=O**

ion formed	atom	deprotonation enthalpy (kJ/mol)
C=C(C)C(=O)C[CH-]C=O	C	1476.6
C=C(C)C(=O)[CH-]CC=O	C	1481.0

**C=CC(=O)CCC=O**

ion formed	atom	deprotonation enthalpy (kJ/mol)
C=CC(=O)[CH-]CC=O	C	1470.9
C=CC(=O)C[CH-]C=O	C	1472.6

**C=CCC(=O)CCC=O**

ion formed	atom	deprotonation enthalpy (kJ/mol)
C=C[CH-]C(=O)CCC=O	C	1450.1
C=CCC(=O)C[CH-]C=O	C	1471.4
C=CCC(=O)[CH-]CC=O	C	1479.6

**CC#CC(=O)CCC=O**

ion formed	atom	deprotonation enthalpy (kJ/mol)
CC#CC(=O)[CH-]CC=O	C	1471.3
CC#CC(=O)C[CH-]C=O	C	1503.2

**CC(=O)CCC(=O)CO**

ion formed	atom	deprotonation enthalpy (kJ/mol)
CC(=O)[CH-]CC(=O)CO	C	1450.8
CC(=O)C[CH-]C(=O)CO	C	1460.6
[CH2-]C(=O)CCC(=O)CO	C	1470.2
CC(=O)CCC(=O)[CH-]O	C	1492.1
CC(=O)CCC(=O)C[O-]	O	1531.2

**CC(=O)CCC(=O)F**

ion formed	atom	deprotonation enthalpy (kJ/mol)
CC(=O)[CH-]CC(=O)F	C	1493.8
CC(=O)C[CH-]C(=O)F	C	1497.5
[CH2-]C(=O)CCC(=O)F	C	1502.8

**CP(C)C(=O)CCC=O**

ion formed	atom	deprotonation enthalpy (kJ/mol)
CP(C)C(=O)[CH-]CC=O	C	1458.0
CP(C)C(=O)C[CH-]C=O	C	1467.8

**CS(=O)C(=O)CCC=O**

ion formed	atom	deprotonation enthalpy (kJ/mol)
CS(=O)C(=O)[CH-]CC=O	C	1416.1
[CH2-]S(=O)C(=O)CCC=O	C	1515.2

**CSC(=O)CCC=O**

ion formed	atom	deprotonation enthalpy (kJ/mol)
CSC(=O)[CH-]CC=O	C	1474.4
CSC(=O)C[CH-]C=O	C	1482.6

**NC(=O)C(=O)CCC=O**

ion formed	atom	deprotonation enthalpy (kJ/mol)
NC(=O)C(=O)C[CH-]C=O	C	1435.0
NC(=O)C(=O)[CH-]CC=O	C	1436.9
[NH-]C(=O)C(=O)CCC=O	N	1469.5